Computed conformers (isolated molecules, atoms numbered as in the SMILES, hydrogens last, ±0.4 kJ/mol)

**Cc1ccc(C(C)(C)C(C)C)cc1**

conformer  shape                                  energy above the lowest (kJ/mol)
1          C4-C5-C6-C7 -174°; C5-C6-C9-C10 -174°  0.00
2          C4-C5-C6-C7 -149°; C5-C6-C9-C10 62°    2.97
3          C4-C5-C6-C7 144°; C5-C6-C9-C10 -70°    3.07

**C=C[C@@H](CC(=O)O)O/C=C/C(=O)O**

conformer  shape                                                                                       energy above the lowest (kJ/mol)
1          C1-C2-C3-C4 112°; C2-C3-C4-C5 -172°; C3-C4-C5-O6 27°; C4-C5-O7-H20 -178°; C2-C3-O8-C9 79°   0.00
2          C1-C2-C3-C4 103°; C2-C3-C4-C5 -73°; C3-C4-C5-O6 -23°; C4-C5-O7-H20 177°; C2-C3-O8-C9 75°    0.17
3          C1-C2-C3-C4 -115°; C2-C3-C4-C5 -170°; C3-C4-C5-O6 27°; C4-C5-O7-H20 -178°; C2-C3-O8-C9 83°  1.88
4          C1-C2-C3-C4 106°; C2-C3-C4-C5 -77°; C3-C4-C5-O6 -33°; C4-C5-O7-H20 178°; C2-C3-O8-C9 160°   2.12
5          C1-C2-C3-C4 123°; C2-C3-C4-C5 -173°; C3-C4-C5-O6 28°; C4-C5-O7-H20 -178°; C2-C3-O8-C9 74°   2.16